**Electron affinities of radicals, calculated (gas phase, 298.15 K, from a machine-learned potential, ±1.9 kJ/mol)**

radical	anion	electron affinity (kJ/mol)
[CH2]S(=O)(=O)CN=CN	[CH2-]S(=O)(=O)CN=CN	225.5
CS(=O)(=O)[CH]N=CN	CS(=O)(=O)[CH-]N=CN	163.4
CS(=O)(=O)CN=C[NH]	CS(=O)(=O)CN=C[NH-]	274.5
[CH2]S(=O)C=NCS(C)=O	[CH2-]S(=O)C=NCS(C)=O	230.7
CS(=O)[CH]N=CS(C)=O	CS(=O)C=N[CH-]S(C)=O	245.3
[CH2]S(=O)CN=CS(C)=O	[CH2-]S(=O)CN=CS(C)=O	226.3
[CH2]S(=O)CN=CO	[CH2-]S(=O)CN=CO	229.5
CS(=O)[CH]N=CO	CS(=O)[CH-]N=CO	166.3
CS(=O)CN=C[O]	CS(=O)CN=C[O-]	323.9
CSC=NC[CH]C#N	CSC=NC[CH-]C#N	162.0
CSC=NC[S]	CSC=NC[S-]	229.1
CSCN=CC([NH])=O	CSCN=CC([NH-])=O	321.5
[CH2]S(=O)(=O)C=NCSC	[CH2-]S(=O)(=O)C=NCSC	264.5